**Reaction enthalpies from bond strengths, calculated (gas phase, 298.15 K, bond dissociation enthalpies in kcal/mol, from a machine-learned potential, ±0.5 kcal/mol)**

C1=C(Oc2ccccc2)C1c1ccncc1 + Br -> BrC1C=C1Oc1ccccc1 + c1ccncc1; broken C-C in C1=C(Oc2ccccc2)C1c1ccncc1 102.6, Br-H in Br 87.2; formed C-Br in BrC1C=C1Oc1ccccc1 71.6, C-H in c1ccncc1 111.9; ΔH 189.8 - 183.5 = 6.3 kcal/mol

C1=CC1Cc1ccccc1 + CCl -> CC1=CC1Cc1ccccc1 + Cl; broken C-H in C1=CC1Cc1ccccc1 107.7, C-Cl in CCl 83.6; formed C-C in CC1=CC1Cc1ccccc1 101.1, H-Cl in Cl 103.0; ΔH 191.3 - 204.1 = -12.8 kcal/mol

C1=CC1c1ccccc1 + BrBr -> BrC1=CC1c1ccccc1 + Br; broken C-H in C1=CC1c1ccccc1 103.4, Br-Br in BrBr 46.0; formed C-Br in BrC1=CC1c1ccccc1 72.1, H-Br in Br 87.2; ΔH 149.4 - 159.3 = -9.9 kcal/mol